A relaxed molecule: calculated positions (Å); atoms in no particular order

Positions:
C1 0.673 -0.311 -0.128
C2 -1.190 0.415 1.337
H3 1.311 -0.445 0.748
H4 -2.659 2.864 2.815
C5 -1.516 1.215 2.179
H6 2.596 0.155 -2.040
C7 1.074 -1.239 -1.240
H8 -1.067 2.735 3.567
H9 -1.428 -0.441 -0.568
C10 0.722 -0.869 -2.654
H11 0.779 0.726 -0.452
H12 -2.364 1.643 4.052
F13 -0.904 -1.828 0.771
H14 0.436 -1.657 -3.334
C15 -1.922 2.167 3.207
H16 0.216 0.073 -2.810
H17 2.831 -1.573 -2.560
C18 -0.768 -0.521 0.298
C19 2.154 -0.819 -2.191
H20 1.028 -2.291 -0.998

Bonds of each atom but hydrogen, with their lengths:
C1: H3 1.092, C7 1.503, H11 1.092, C18 1.517
C2: C5 1.206, C18 1.461
C5: C2 1.206, C15 1.459
C7: C1 1.503, C10 1.503, C19 1.499, H20 1.080
C10: C7 1.503, H14 1.079, H16 1.081, C19 1.506
F13: C18 1.397
C15: H4 1.087, C5 1.459, H8 1.088, H12 1.088
C18: C1 1.517, C2 1.461, H9 1.092, F13 1.397
C19: H6 1.080, C7 1.499, C10 1.506, H17 1.078

Triple bond: C2#C5

SMILES: CC#C[C@H](F)CC1CC1

Atoms in the order of the SMILES: C15, C5, C2, C18, F13, C1, C7, C19, C10